Electron affinities of radicals (computed, gas phase, 298.15 K, ±0.02 eV):

radical: anion, electron affinity (eV)
[O]C(=O)c1nc(C(F)(F)F)co1: O=C([O-])c1nc(C(F)(F)F)co1, 4.290
[CH2]C(=O)OC1CC(C2CC2)OC1=O: [CH2-]C(=O)OC1CC(C2CC2)OC1=O, 2.196
CC(=O)O[C]1CC(C2CC2)OC1=O: CC(=O)O[C-]1CC(C2CC2)OC1=O, 1.886